## Acidities, calculated (isolated molecules, 298.15 K, ±2 kJ/mol)

### O=C(CC1CC1)NCOc1ccccc1

| ion formed | atom | deprotonation enthalpy (kJ/mol) |
| --- | --- | --- |
| O=C(CC1CC1)[N-]COc1ccccc1 | N | 1462 |
| O=C([CH-]C1CC1)NCOc1ccccc1 | C | 1527 |

### C#CCOC(=O)C(N)CC

| ion formed | atom | deprotonation enthalpy (kJ/mol) |
| --- | --- | --- |
| C#CCOC(=O)[C-](N)CC | C | 1535 |
| [C-]#CCOC(=O)C(N)CC | C | 1546 |
| C#CCOC(=O)C([NH-])CC | N | 1604 |

### COc1ccc(C=CCO)cc1

| ion formed | atom | deprotonation enthalpy (kJ/mol) |
| --- | --- | --- |
| COc1ccc(C=CC[O-])cc1 | O | 1550 |